## Conformers (computed, gas phase, atoms numbered as in the SMILES, hydrogens last, from a machine-learned potential, ±0.4 kJ/mol)

### COC/C=C/COOC

conformer	shape	energy above the lowest (kJ/mol)
1	C1-O2-C3-C4 67°; O2-C3-C4-C5 -124°; C4-C5-C6-O7 -120°; C5-C6-O7-O8 69°; C6-O7-O8-C9 -125°	0.0
2	C1-O2-C3-C4 70°; O2-C3-C4-C5 -125°; C4-C5-C6-O7 -119°; C5-C6-O7-O8 -71°; C6-O7-O8-C9 135°	3.4
3	C1-O2-C3-C4 179°; O2-C3-C4-C5 0°; C4-C5-C6-O7 117°; C5-C6-O7-O8 175°; C6-O7-O8-C9 -120°	4.1
4	C1-O2-C3-C4 -179°; O2-C3-C4-C5 -1°; C4-C5-C6-O7 -118°; C5-C6-O7-O8 -174°; C6-O7-O8-C9 -126°	4.2
5	C1-O2-C3-C4 176°; O2-C3-C4-C5 124°; C4-C5-C6-O7 -119°; C5-C6-O7-O8 -174°; C6-O7-O8-C9 -124°	5.0

### COC/C=C\CP(C)(C)=O

conformer	shape	energy above the lowest (kJ/mol)
1	C1-O2-C3-C4 179°; O2-C3-C4-C5 -119°; C4-C5-C6-P7 95°; C5-C6-P7-C8 45°	0.0
2	C1-O2-C3-C4 176°; O2-C3-C4-C5 140°; C4-C5-C6-P7 77°; C5-C6-P7-C8 60°	0.4
3	C1-O2-C3-C4 -70°; O2-C3-C4-C5 -68°; C4-C5-C6-P7 119°; C5-C6-P7-C8 -67°	0.7
4	C1-O2-C3-C4 179°; O2-C3-C4-C5 8°; C4-C5-C6-P7 -108°; C5-C6-P7-C8 176°	3.1

### COOC/C=C/CCc1ccccc1

conformer	shape	energy above the lowest (kJ/mol)
1	C1-O2-O3-C4 -118°; O2-O3-C4-C5 70°; O3-C4-C5-C6 -119°; C5-C6-C7-C8 -8°; C6-C7-C8-C9 -66°	0.0
2	C1-O2-O3-C4 -120°; O2-O3-C4-C5 71°; O3-C4-C5-C6 -118°; C5-C6-C7-C8 113°; C6-C7-C8-C9 -64°	2.3
3	C1-O2-O3-C4 -125°; O2-O3-C4-C5 -174°; O3-C4-C5-C6 -117°; C5-C6-C7-C8 -119°; C6-C7-C8-C9 -64°	4.6
4	C1-O2-O3-C4 112°; O2-O3-C4-C5 -175°; O3-C4-C5-C6 -116°; C5-C6-C7-C8 -117°; C6-C7-C8-C9 -62°	4.7
5	C1-O2-O3-C4 121°; O2-O3-C4-C5 -176°; O3-C4-C5-C6 -117°; C5-C6-C7-C8 -119°; C6-C7-C8-C9 -179°	5.6

### COOC/C=C\CCc1ccccc1

conformer	shape	energy above the lowest (kJ/mol)
1	C1-O2-O3-C4 -119°; O2-O3-C4-C5 71°; O3-C4-C5-C6 -112°; C5-C6-C7-C8 140°; C6-C7-C8-C9 -69°	0.0
2	C1-O2-O3-C4 -123°; O2-O3-C4-C5 72°; O3-C4-C5-C6 -116°; C5-C6-C7-C8 -96°; C6-C7-C8-C9 70°	0.4
3	C1-O2-O3-C4 124°; O2-O3-C4-C5 -72°; O3-C4-C5-C6 112°; C5-C6-C7-C8 97°; C6-C7-C8-C9 -71°	0.5
4	C1-O2-O3-C4 105°; O2-O3-C4-C5 -174°; O3-C4-C5-C6 -140°; C5-C6-C7-C8 -93°; C6-C7-C8-C9 67°	2.9
5	C1-O2-O3-C4 124°; O2-O3-C4-C5 -63°; O3-C4-C5-C6 -94°; C5-C6-C7-C8 126°; C6-C7-C8-C9 -63°	4.2

### COP(=O)(C/C=C/CBr)OC

conformer	shape	energy above the lowest (kJ/mol)
1	C1-O2-P3-O4 52°; O2-P3-C5-C6 175°; P3-C5-C6-C7 -112°; C6-C7-C8-Br9 -114°; O2-P3-O10-C11 153°	0.0
2	C1-O2-P3-O4 -40°; O2-P3-C5-C6 45°; P3-C5-C6-C7 -117°; C6-C7-C8-Br9 -114°; O2-P3-O10-C11 73°	5.7
3	C1-O2-P3-O4 -25°; O2-P3-C5-C6 -59°; P3-C5-C6-C7 -64°; C6-C7-C8-Br9 -111°; O2-P3-O10-C11 77°	5.9
4	C1-O2-P3-O4 34°; O2-P3-C5-C6 -54°; P3-C5-C6-C7 116°; C6-C7-C8-Br9 -116°; O2-P3-O10-C11 -76°	6.4
5	C1-O2-P3-O4 -32°; O2-P3-C5-C6 53°; P3-C5-C6-C7 121°; C6-C7-C8-Br9 -115°; O2-P3-O10-C11 75°	7.4

### COP(=O)(C/C=C\CBr)OC

conformer	shape	energy above the lowest (kJ/mol)
1	C1-O2-P3-O4 -50°; O2-P3-C5-C6 -164°; P3-C5-C6-C7 -82°; C6-C7-C8-Br9 -103°; O2-P3-O10-C11 -152°	0.0
2	C1-O2-P3-O4 46°; O2-P3-C5-C6 -65°; P3-C5-C6-C7 -84°; C6-C7-C8-Br9 -90°; O2-P3-O10-C11 158°	1.1
3	C1-O2-P3-O4 -23°; O2-P3-C5-C6 -70°; P3-C5-C6-C7 109°; C6-C7-C8-Br9 -113°; O2-P3-O10-C11 74°	1.8
4	C1-O2-P3-O4 -34°; O2-P3-C5-C6 -179°; P3-C5-C6-C7 -100°; C6-C7-C8-Br9 -96°; O2-P3-O10-C11 80°	4.4
5	C1-O2-P3-O4 -30°; O2-P3-C5-C6 47°; P3-C5-C6-C7 96°; C6-C7-C8-Br9 104°; O2-P3-O10-C11 73°	6.1